Computed enthalpies of isomers of C8H12F2O2 (isolated molecules, 298.15 K, machine-learned potential, ±0.9 kJ/mol)

{"isomer": "O=C1[C@@H](CCO)CC[C@@H]1C(F)F", "relative_enthalpy_kj_per_mol": 0.0}
{"isomer": "O=C1[C@@H](CCO)CC[C@H]1C(F)F", "relative_enthalpy_kj_per_mol": 1.2}